Bond lengths and angles, computed (isolated molecules, atoms numbered as in the SMILES, hydrogens last):

C1CC1CNCC1CC1:

bond: length (Å)
C1-C2: 1.505
C2-C3: 1.499
C3-C4: 1.499
C4-N5: 1.453
N5-C6: 1.453
C6-C7: 1.499
C7-C8: 1.499
C8-C9: 1.505
C3-C1: 1.503
C9-C7: 1.503

angle: value (degrees)
C2-C1-C3: 59.7
C1-C2-C3: 60.1
C2-C3-C4: 119.4
C2-C3-C1: 60.2
C4-C3-C1: 118.7
C3-C4-N5: 110.8
C4-N5-C6: 112.9
N5-C6-C7: 110.8
C6-C7-C8: 119.4
C6-C7-C9: 118.8
C8-C7-C9: 60.2
C7-C8-C9: 60.1
C8-C9-C7: 59.8

C=CCNCC(=O)OC:

bond: length (Å)
C1=C2: 1.331
C2-C3: 1.494
C3-N4: 1.462
N4-C5: 1.442
C5-C6: 1.518
C6=O7: 1.204
C6-O8: 1.340
O8-C9: 1.433

angle: value (degrees)
C1-C2-C3: 123.7
C2-C3-N4: 109.9
C3-N4-C5: 112.8
N4-C5-C6: 114.4
C5-C6-O7: 124.8
C5-C6-O8: 111.4
O7-C6-O8: 123.8
C6-O8-C9: 114.5

C=CCNCC(C)=O:

bond: length (Å)
C1=C2: 1.332
C2-C3: 1.496
C3-N4: 1.465
N4-C5: 1.443
C5-C6: 1.523
C6-C7: 1.505
C6=O8: 1.211

angle: value (degrees)
C1-C2-C3: 124.0
C2-C3-N4: 110.7
C3-N4-C5: 112.7
N4-C5-C6: 115.2
C5-C6-C7: 116.3
C5-C6-O8: 121.3
C7-C6-O8: 122.5

C=CCNCC(F)(F)F:

bond: length (Å)
C1=C2: 1.331
C2-C3: 1.496
C3-N4: 1.464
N4-C5: 1.442
C5-C6: 1.517
C6-F7: 1.341
C6-F8: 1.340
C6-F9: 1.338

angle: value (degrees)
C1-C2-C3: 123.6
C2-C3-N4: 110.5
C3-N4-C5: 116.5
N4-C5-C6: 115.9
C5-C6-F7: 111.5
C5-C6-F8: 112.9
C5-C6-F9: 110.8
F7-C6-F8: 106.9
F7-C6-F9: 107.4
F8-C6-F9: 107.1

C=CCNCCl:

bond: length (Å)
C1=C2: 1.332
C2-C3: 1.496
C3-N4: 1.462
N4-C5: 1.404
C5-Cl6: 1.852

angle: value (degrees)
C1-C2-C3: 123.3
C2-C3-N4: 110.7
C3-N4-C5: 115.6
N4-C5-Cl6: 114.5

C=CCNCF:

bond: length (Å)
C1=C2: 1.332
C2-C3: 1.495
C3-N4: 1.460
N4-C5: 1.404
C5-F6: 1.411

angle: value (degrees)
C1-C2-C3: 123.6
C2-C3-N4: 110.1
C3-N4-C5: 115.4
N4-C5-F6: 113.2